# Bond dissociation enthalpies, computed (gas phase, 298.15 K, machine-learned potential, ±2 kJ/mol)

## C#Cc1ccc2ccc(CC)nc2c1

bond	radicals formed	bond dissociation enthalpy (kJ/mol)
C-C	[C]#C + CCc1ccc2cc[c]cc2n1	583.9
C-C	C#Cc1ccc2cc[c]nc2c1 + ethyl radical, [CH2]C	410.8
C-C	C#Cc1ccc2ccc([CH2])nc2c1 + methyl radical, [CH3]	328.7
C-H	[C]#Cc1ccc2ccc(CC)nc2c1 + hydrogen atom, [H]	547.1
C-H	C#Cc1[c]cc2ccc(CC)nc2c1 + hydrogen atom, [H]	478.2
C-H	C#Cc1c[c]c2ccc(CC)nc2c1 + hydrogen atom, [H]	472.6
C-H	C#Cc1ccc2[c]cc(CC)nc2c1 + hydrogen atom, [H]	469.9
C-H	C#Cc1ccc2c[c]c(CC)nc2c1 + hydrogen atom, [H]	471.7
C-H	C#Cc1ccc2ccc([CH]C)nc2c1 + hydrogen atom, [H]	363.0
C-H	C#Cc1ccc2ccc(C[CH2])nc2c1 + hydrogen atom, [H]	425.2
C-H	C#Cc1[c]c2nc(CC)ccc2cc1 + hydrogen atom, [H]	486.0

## C#Cc1ccc2ccc(CN)nc2c1

bond	radicals formed	bond dissociation enthalpy (kJ/mol)
C-C	[C]#C + NCc1ccc2cc[c]cc2n1	584.1
C-C	C#Cc1ccc2cc[c]nc2c1 + [CH2]N	384.0
C-N	C#Cc1ccc2ccc([CH2])nc2c1 + amino radical, [NH2]	312.9
C-H	[C]#Cc1ccc2ccc(CN)nc2c1 + hydrogen atom, [H]	548.0
C-H	C#Cc1[c]cc2ccc(CN)nc2c1 + hydrogen atom, [H]	478.4
C-H	C#Cc1c[c]c2ccc(CN)nc2c1 + hydrogen atom, [H]	472.7
C-H	C#Cc1ccc2[c]cc(CN)nc2c1 + hydrogen atom, [H]	470.0
C-H	C#Cc1ccc2c[c]c(CN)nc2c1 + hydrogen atom, [H]	472.2
C-H	C#Cc1ccc2ccc([CH]N)nc2c1 + hydrogen atom, [H]	313.3
N-H	C#Cc1ccc2ccc(C[NH])nc2c1 + hydrogen atom, [H]	417.8
C-H	C#Cc1[c]c2nc(CN)ccc2cc1 + hydrogen atom, [H]	485.7

## C#Cc1ccc2ccc(CO)cc2n1

bond	radicals formed	bond dissociation enthalpy (kJ/mol)
C-C	[C]#C + OCc1ccc2cc[c]nc2c1	553.1
C-C	C#Cc1ccc2cc[c]cc2n1 + [CH2]O	417.5
C-O	C#Cc1ccc2ccc([CH2])cc2n1 + hydroxyl radical, [OH]	338.5
C-H	[C]#Cc1ccc2ccc(CO)cc2n1 + hydrogen atom, [H]	555.0
C-H	C#Cc1[c]cc2ccc(CO)cc2n1 + hydrogen atom, [H]	477.2
C-H	C#Cc1c[c]c2ccc(CO)cc2n1 + hydrogen atom, [H]	471.6
C-H	C#Cc1ccc2[c]cc(CO)cc2n1 + hydrogen atom, [H]	472.2
C-H	C#Cc1ccc2c[c]c(CO)cc2n1 + hydrogen atom, [H]	476.2
C-H	C#Cc1ccc2ccc([CH]O)cc2n1 + hydrogen atom, [H]	344.8
O-H	C#Cc1ccc2ccc(C[O])cc2n1 + hydrogen atom, [H]	441.2
C-H	C#Cc1ccc2ccc(CO)[c]c2n1 + hydrogen atom, [H]	481.8

## C#Cc1ccc2ccc(CO)nc2c1

bond	radicals formed	bond dissociation enthalpy (kJ/mol)
C-C	[C]#C + OCc1ccc2cc[c]cc2n1	584.1
C-C	C#Cc1ccc2cc[c]nc2c1 + [CH2]O	408.3
C-O	C#Cc1ccc2ccc([CH2])nc2c1 + hydroxyl radical, [OH]	355.1
C-H	[C]#Cc1ccc2ccc(CO)nc2c1 + hydrogen atom, [H]	549.5
C-H	C#Cc1[c]cc2ccc(CO)nc2c1 + hydrogen atom, [H]	478.8
C-H	C#Cc1c[c]c2ccc(CO)nc2c1 + hydrogen atom, [H]	473.7
C-H	C#Cc1ccc2[c]cc(CO)nc2c1 + hydrogen atom, [H]	471.8
C-H	C#Cc1ccc2c[c]c(CO)nc2c1 + hydrogen atom, [H]	475.0
C-H	C#Cc1ccc2ccc([CH]O)nc2c1 + hydrogen atom, [H]	329.5
O-H	C#Cc1ccc2ccc(C[O])nc2c1 + hydrogen atom, [H]	448.1
C-H	C#Cc1[c]c2nc(CO)ccc2cc1 + hydrogen atom, [H]	486.3

## C#Cc1ccc2ccc(Cl)nc2c1

bond	radicals formed	bond dissociation enthalpy (kJ/mol)
C-C	[C]#C + Clc1ccc2cc[c]cc2n1	583.8
C-Cl	C#Cc1ccc2cc[c]nc2c1 + chlorine atom, [Cl]	386.4
C-H	[C]#Cc1ccc2ccc(Cl)nc2c1 + hydrogen atom, [H]	550.3
C-H	C#Cc1[c]cc2ccc(Cl)nc2c1 + hydrogen atom, [H]	479.0
C-H	C#Cc1c[c]c2ccc(Cl)nc2c1 + hydrogen atom, [H]	473.9
C-H	C#Cc1ccc2[c]cc(Cl)nc2c1 + hydrogen atom, [H]	473.0
C-H	C#Cc1ccc2c[c]c(Cl)nc2c1 + hydrogen atom, [H]	479.9
C-H	C#Cc1[c]c2nc(Cl)ccc2cc1 + hydrogen atom, [H]	487.6

## C#Cc1ccc2ccc(F)cc2n1

bond	radicals formed	bond dissociation enthalpy (kJ/mol)
C-C	[C]#C + Fc1ccc2cc[c]nc2c1	552.7
C-F	C#Cc1ccc2cc[c]cc2n1 + fluorine atom, [F]	528.9
C-H	[C]#Cc1ccc2ccc(F)cc2n1 + hydrogen atom, [H]	558.9
C-H	C#Cc1[c]cc2ccc(F)cc2n1 + hydrogen atom, [H]	478.2
C-H	C#Cc1c[c]c2ccc(F)cc2n1 + hydrogen atom, [H]	471.9
C-H	C#Cc1ccc2[c]cc(F)cc2n1 + hydrogen atom, [H]	474.5
C-H	C#Cc1ccc2c[c]c(F)cc2n1 + hydrogen atom, [H]	483.1
C-H	C#Cc1ccc2ccc(F)[c]c2n1 + hydrogen atom, [H]	493.3

## C#Cc1ccc2ccc(N(C)C)cc2n1

bond	radicals formed	bond dissociation enthalpy (kJ/mol)
C-C	[C]#C + CN(C)c1ccc2cc[c]nc2c1	551.8
C-N	C#Cc1ccc2cc[c]cc2n1 + C[N]C	400.9
C-N	C#Cc1ccc2ccc([N]C)cc2n1 + methyl radical, [CH3]	293.1
C-H	[C]#Cc1ccc2ccc(N(C)C)cc2n1 + hydrogen atom, [H]	552.0
C-H	C#Cc1[c]cc2ccc(N(C)C)cc2n1 + hydrogen atom, [H]	477.2
C-H	C#Cc1c[c]c2ccc(N(C)C)cc2n1 + hydrogen atom, [H]	470.3
C-H	C#Cc1ccc2[c]cc(N(C)C)cc2n1 + hydrogen atom, [H]	471.2
C-H	C#Cc1ccc2c[c]c(N(C)C)cc2n1 + hydrogen atom, [H]	464.4
C-H	C#Cc1ccc2ccc(N([CH2])C)cc2n1 + hydrogen atom, [H]	376.7
C-H	C#Cc1ccc2ccc(N(C)C)[c]c2n1 + hydrogen atom, [H]	477.9

## C#Cc1ccc2ccc(N)cc2n1

bond	radicals formed	bond dissociation enthalpy (kJ/mol)
C-C	[C]#C + Nc1ccc2cc[c]nc2c1	552.1
C-N	C#Cc1ccc2cc[c]cc2n1 + amino radical, [NH2]	440.3
C-H	[C]#Cc1ccc2ccc(N)cc2n1 + hydrogen atom, [H]	553.1
C-H	C#Cc1[c]cc2ccc(N)cc2n1 + hydrogen atom, [H]	477.9
C-H	C#Cc1c[c]c2ccc(N)cc2n1 + hydrogen atom, [H]	470.5
C-H	C#Cc1ccc2[c]cc(N)cc2n1 + hydrogen atom, [H]	472.3
C-H	C#Cc1ccc2c[c]c(N)cc2n1 + hydrogen atom, [H]	474.3
N-H	C#Cc1ccc2ccc([NH])cc2n1 + hydrogen atom, [H]	381.9
C-H	C#Cc1ccc2ccc(N)[c]c2n1 + hydrogen atom, [H]	485.1